**Calculated enthalpies of isomers (isolated molecules, 298.15 K)**

C11H11FO4 (±3 kJ/mol):

isomer	ΔH relative to the lowest isomer listed (kJ/mol)
CC(=O)OC[C@@H](C(=O)O)c1ccc(F)cc1	0
O=C(OCc1ccc(F)cc1)OC[C@@H]1CO1	199

C10H16O2 (±0.9 kJ/mol):

isomer	ΔH relative to the lowest isomer listed (kJ/mol)
COC/C=C\[C@@H]1C[C@H]1CC(C)=O	0
COC/C=C/[C@@H]1C[C@@H]1CC(C)=O	1
COC/C=C/[C@@H]1C[C@H]1CC(C)=O	4
COC/C=C\[C@@H]1C[C@@H]1CC(C)=O	5

C10H19BFN3O8S (±1.4 kJ/mol):

isomer	ΔH relative to the lowest isomer listed (kJ/mol)
C[C@@H]1SO[C@@](O[C@H](CF)CCO)(B(O)O)[C@]1(C(N)=O)N(N)C(=O)O	21
C[C@@H]1SO[C@@](O[C@H](CF)CCO)(B(O)O)[C@@]1(C(N)=O)N(N)C(=O)O	59
C[C@@H]1SO[C@@](O[C@@H](CF)CCO)(B(O)O)[C@]1(C(N)=O)N(N)C(=O)O	0
C[C@@H]1SO[C@](O[C@@H](CF)CCO)(B(O)O)[C@]1(C(N)=O)N(N)C(=O)O	3

C14H17NS2 (±3 kJ/mol):

isomer	ΔH relative to the lowest isomer listed (kJ/mol)
c1ccc2sc(CCC[C@@H]3CCCS3)nc2c1	0
C(=N\[C@@]12CCSC[C@H]1SCC2)/c1ccccc1	74

C4H8BNO4 (±0.8 kJ/mol):

isomer	ΔH relative to the lowest isomer listed (kJ/mol)
NC(=O)/C=C/OCB(O)O	0
NC(=O)/C=C\OCB(O)O	9

C7H6BN3O2 (±2 kJ/mol):

isomer	ΔH relative to the lowest isomer listed (kJ/mol)
OB(O)c1ncnc2cccnc12	0
OB(O)c1cccc2ncnnc12	74
OB(O)c1cnc2ccncc2n1	44

C15H26N4OS (±1.3 kJ/mol):

isomer	ΔH relative to the lowest isomer listed (kJ/mol)
C=C[C@@H]1CC[C@@H]2SOC[C@]12N(C=C)CN1CCC[C@@H]1NN	3
C=C[C@@H]1CC[C@@H]2SOC[C@@]12N(C=C)CN1CCC[C@H]1NN	83
C=C[C@@H]1CC[C@@H]2SOC[C@]12N(C=C)CN1CCC[C@H]1NN	0

C12H23N3OS (±1.1 kJ/mol):

isomer	ΔH relative to the lowest isomer listed (kJ/mol)
CC(=O)[C@@]1(CN)S[C@@H](N)N[C@H]2CC[C@@H](C)C[C@H]21	0
CC(=O)[C@@]1(CN)S[C@H](N)N[C@@H]2CC[C@@H](C)C[C@@H]21	12
CC(=O)[C@@]1(CN)S[C@@H](N)N[C@@H]2CC[C@H](C)C[C@@H]21	24
CC(=O)[C@@]1(CN)S[C@@H](N)N[C@H]2CC[C@@H](C)C[C@@H]21	18